**Conformers of CC(=O)CC[C@@H](CO)OC(F)(F)F, calculated (isolated molecules, atoms numbered as in the SMILES, hydrogens last, ±0.4 kJ/mol)**

conformer: shape | relative energy (kJ/mol)
- 1: C1-C2-C4-C5 169°; C2-C4-C5-C6 -66°; C4-C5-C6-C7 180°; C5-C6-C7-O8 58°; C6-C7-O8-H24 63° | 0.00
- 2: C1-C2-C4-C5 -174°; C2-C4-C5-C6 -176°; C4-C5-C6-C7 -180°; C5-C6-C7-O8 59°; C6-C7-O8-H24 62° | 8.31
- 3: C1-C2-C4-C5 170°; C2-C4-C5-C6 -87°; C4-C5-C6-C7 67°; C5-C6-C7-O8 -178°; C6-C7-O8-H24 -62° | 11.54
- 4: C1-C2-C4-C5 -173°; C2-C4-C5-C6 -174°; C4-C5-C6-C7 -179°; C5-C6-C7-O8 60°; C6-C7-O8-H24 71° | 12.18
- 5: C1-C2-C4-C5 -178°; C2-C4-C5-C6 -67°; C4-C5-C6-C7 143°; C5-C6-C7-O8 54°; C6-C7-O8-H24 65° | 12.55